Calculated conformers (gas phase, atoms numbered as in the SMILES, hydrogens last, ±0.4 kJ/mol)

CC(=O)Oc1csc(C)n1

| conformer | shape | relative energy (kJ/mol) |
| --- | --- | --- |
| 1 | C1-C2-O4-C5 178°; C2-O4-C5-C6 -3° | 0.0 |
| 2 | C1-C2-O4-C5 -173°; C2-O4-C5-C6 -106° | 3.5 |
| 3 | C1-C2-O4-C5 7°; C2-O4-C5-C6 -119° | 15.5 |

CC(=O)Oc1csc(C2CC2)n1

| conformer | shape | relative energy (kJ/mol) |
| --- | --- | --- |
| 1 | C1-C2-O4-C5 -179°; C2-O4-C5-C6 6°; S7-C8-C9-C10 -146° | 0.0 |
| 2 | C1-C2-O4-C5 -172°; C2-O4-C5-C6 -108°; S7-C8-C9-C10 -151° | 3.1 |
| 3 | C1-C2-O4-C5 -179°; C2-O4-C5-C6 2°; S7-C8-C9-C10 -34° | 4.9 |

CC(=O)Oc1csc(F)n1

| conformer | shape | relative energy (kJ/mol) |
| --- | --- | --- |
| 1 | C1-C2-O4-C5 -180°; C2-O4-C5-C6 -1° | 0.0 |
| 2 | C1-C2-O4-C5 173°; C2-O4-C5-C6 106° | 4.3 |
| 3 | C1-C2-O4-C5 8°; C2-O4-C5-C6 -121° | 17.8 |

CC(=O)Oc1csc(S)n1

| conformer | shape | relative energy (kJ/mol) |
| --- | --- | --- |
| 1 | C1-C2-O4-C5 -180°; C2-O4-C5-C6 1°; S7-C8-S9-H15 179° | 0.0 |
| 2 | C1-C2-O4-C5 178°; C2-O4-C5-C6 -3°; S7-C8-S9-H15 -1° | 1.4 |
| 3 | C1-C2-O4-C5 -174°; C2-O4-C5-C6 -107°; S7-C8-S9-H15 179° | 4.3 |
| 4 | C1-C2-O4-C5 -173°; C2-O4-C5-C6 -106°; S7-C8-S9-H15 3° | 5.7 |
| 5 | C1-C2-O4-C5 9°; C2-O4-C5-C6 -119°; S7-C8-S9-H15 -175° | 16.5 |

CC(=O)Oc1nc(C#N)cs1

| conformer | shape | relative energy (kJ/mol) |
| --- | --- | --- |
| 1 | C1-C2-O4-C5 -175°; C2-O4-C5-N6 87° | 0.0 |
| 2 | C1-C2-O4-C5 16°; C2-O4-C5-N6 45° | 11.5 |

CC(=O)Oc1nc(C(C)(C)C)cs1

| conformer | shape | relative energy (kJ/mol) |
| --- | --- | --- |
| 1 | C1-C2-O4-C5 174°; C2-O4-C5-N6 -84°; N6-C7-C8-C9 180° | 0.0 |
| 2 | C1-C2-O4-C5 16°; C2-O4-C5-N6 54°; N6-C7-C8-C9 180° | 9.5 |
| 3 | C1-C2-O4-C5 175°; C2-O4-C5-N6 -82°; N6-C7-C8-C9 -121° | 9.9 |